# Tautomeric equilibria (calculated, gas phase, 298.15 K, ±0.02 eV)

tautomer A	tautomer B	ΔH (A to B) (eV)	ΔG (A to B) (eV)
C#Cc1cccc(OC=[N+]([O-])O)c1	C#Cc1cccc(OC[N+](=O)[O-])c1	-0.668	-0.643
C=C(O)C=C(O)CC(=O)CSC	CSCC(=O)C=C(O)CC(C)=O	-0.737	-0.772
CSCC(=O)C=C(O)C=C(C)O	CSCC(=O)C=C(O)CC(C)=O	0.023	-0.016
CSC=C(O)C=C(O)C=C(C)O	CSCC(=O)C=C(O)CC(C)=O	-0.568	-0.598
C=C(O)CC(O)=CC(O)=CSC	CSCC(=O)C=C(O)CC(C)=O	-0.955	-0.983
COC(O)=Cc1ccc(C(F)(F)F)cc1	COC(=O)Cc1ccc(C(F)(F)F)cc1	-0.896	-0.912
CC(C)(C)C=C(O)NCC(F)(F)F	CC(C)(C)CC(=O)NCC(F)(F)F	-1.213	-1.206
CC(C)(C)CC(O)=NCC(F)(F)F	CC(C)(C)CC(=O)NCC(F)(F)F	-0.584	-0.604
COC1=CCC(=N)O1	COc1ccc(N)o1	0.047	0.029
O=NC(CB(O)O)Cc1ccccc1	ON=C(CB(O)O)Cc1ccccc1	-0.959	-0.942